A distorted molecule: calculated positions (Å) and forces (eV/Å, ±0.009); atoms in the order of the SMILES, hydrogens last

CS(=O)(=O)/C=C\c1ccc(C#N)cc1:

Energy above the relaxed shape: 2.006 eV

{"atoms": ["C", "S", "O", "O", "C", "C", "C", "C", "C", "C", "C", "N", "C", "C", "H", "H", "H", "H", "H", "H", "H", "H", "H"],
 "positions": [[2.218, 0.742, -1.074], [2.119, -0.818, -1.853], [0.992, -0.765, -2.769], [3.367, -1.327, -2.277], [1.589, -1.883, -0.464], [0.585, -1.8, 0.376], [-0.333, -0.748, 0.509], [-1.069, -0.113, -0.517], [-2.03, 0.853, -0.39], [-2.281, 1.337, 0.991], [-3.353, 2.255, 1.161], [-4.096, 3.07, 1.312], [-1.696, 0.643, 2.003], [-0.613, -0.245, 1.835], [1.405, 1.017, -0.664], [2.606, 1.464, -1.873], [3.053, 0.697, -0.441], [2.307, -2.758, -0.453], [0.695, -2.595, 1.191], [-0.83, -0.454, -1.561], [-2.472, 1.337, -1.14], [-1.895, 0.962, 3.118], [-0.19, -0.778, 2.748]],
 "forces": [[6.723, -0.464, -5.008], [-3.605, -0.773, 0.618], [1.02, 0.093, 0.234], [1.057, 0.117, -0.163], [2.931, -1.253, -2.247], [1.462, -2.122, 1.575], [-2.64, 3.063, 2.741], [0.951, -1.41, -2.742], [1.948, -0.279, 6.054], [-0.758, -1.719, -3.58], [4.225, -3.649, -0.285], [-4.187, 4.204, 0.718], [1.57, 0.972, 4.173], [-0.699, -1.921, -0.532], [-5.783, 1.833, 2.762], [-1.015, -0.877, 0.796], [0.9, -0.186, 1.403], [-0.943, 1.074, 0.205], [-0.824, 1.232, -1.058], [-0.361, 0.309, 1.136], [-1.636, 1.435, -3.019], [0.114, -0.658, -2.389], [-0.452, 0.976, -1.389]]}

Bond to hydrogen, length, relaxed length, force on H away from its neighbour:
C1–H15 0.951 1.086 6.664
C1–H16 1.145 1.088 -1.453
C1–H17 1.049 1.086 1.571
C5–H18 1.132 1.081 -1.426
C6–H19 1.144 1.085 -1.689
C8–H20 1.124 1.079 -1.226
C9–H21 0.996 1.080 3.696
C13–H22 1.177 1.080 -2.461
C14–H23 1.139 1.081 -1.738